Computed electron affinities of radicals (gas phase, 298.15 K, ±2 kJ/mol)

radical,anion,electron affinity (kJ/mol)
[CH2]C(=O)NCNC(=O)C(N)F,[CH2-]C(=O)NCNC(=O)C(N)F,196
CC(=O)[N]CNC(=O)C(N)F,CC(=O)[N-]CNC(=O)C(N)F,325
CC(=O)NC[N]C(=O)C(N)F,CC(=O)NC[N-]C(=O)C(N)F,350
CC(=O)NCNC(=O)[C](N)F,CC(=O)NCNC(=O)[C-](N)F,137
[CH2]C(=O)NCNC(=O)C(N)N,[CH2-]C(=O)NCNC(=O)C(N)N,200
CC(=O)[N]CNC(=O)C(N)N,CC(=O)[N-]CNC(=O)C(N)N,304
CC(=O)NC[N]C(=O)C(N)N,CC(=O)NC[N-]C(=O)C(N)N,336
CC(=O)NCNC(=O)[C](N)N,CC(=O)NCNC(=O)[C-](N)N,105